Calculated positions (Å), displacements from the relaxed shape (Å), forces (eV/Å, ±0.009) and work on the way back, half of force times distance (eV), a distorted molecule. Atoms in the order of the SMILES, hydrogens last

C=C(/C=C\[C@H]1CO1)c1ccco1:

C1: at (-1.006, 1.203, 1.066); moved by (-0.031, 0.072, 0.163); force (-1.549, -8.953, -3.748); work (0.604)
C2: at (-0.368, 0.017, 0.473); moved by (-0.008, 0.046, -0.144); force (-9.701, 2.053, 3.732); work (0.183)
C3: at (0.903, -0.168, 0.517); moved by (-0.199, -0.032, 0.050); force (13.326, 1.390, -2.228); work (1.404)
C4: at (1.796, 0.802, -0.174); moved by (-0.085, 0.093, 0.046); force (3.125, -7.675, 4.017); work (0.397)
C5: at (1.585, 1.785, -1.042); moved by (0.160, -0.072, -0.021); force (-7.689, 6.452, -0.818); work (0.839)
C6: at (2.227, 3.174, -0.894); moved by (0.056, 0.053, 0.106); force (1.020, -4.110, -0.539); work (0.109)
O7: at (2.415, 2.187, -1.996); moved by (0.112, -0.037, 0.101); force (1.513, 1.031, -1.087); work (-0.011)
C8: at (-1.162, -1.253, 0.421); moved by (-0.062, 0.019, -0.054); force (6.735, 3.108, -0.850); work (0.156)
C9: at (-0.613, -2.434, 0.140); moved by (0.106, 0.089, 0.051); force (-4.366, -4.659, -0.785); work (0.459)
C10: at (-1.834, -3.376, 0.142); moved by (0.059, -0.038, 0.005); force (-1.028, 8.587, 3.928); work (0.184)
C11: at (-2.890, -2.582, 0.695); moved by (0.004, -0.060, 0.150); force (1.128, 0.961, -2.193); work (0.191)
O12: at (-2.343, -1.126, 0.742); moved by (0.091, 0.135, -0.015); force (-6.869, -4.020, 1.281); work (0.593)
H13: at (-0.451, 1.953, 1.150); moved by (-0.050, -0.078, 0.086); force (4.432, 6.239, 1.178); work (0.303)
H14: at (-2.051, 1.247, 1.132); moved by (-0.002, 0.067, 0.125); force (-1.151, 0.073, 0.122); work (-0.011)
H15: at (1.579, -1.066, 0.959); moved by (0.008, -0.085, 0.002); force (-2.347, 1.991, -0.997); work (0.095)
H16: at (2.995, 0.597, -0.320); moved by (0.043, 0.054, -0.081); force (-2.743, -0.235, 1.191); work (0.114)
H17: at (0.297, 2.039, -1.178); moved by (-0.077, 0.145, 0.098); force (3.347, -0.967, -0.245); work (0.211)
H18: at (1.676, 3.980, -1.175); moved by (0.024, -0.067, 0.043); force (-1.283, 2.157, -0.581); work (0.100)
H19: at (3.087, 3.217, -0.267); moved by (0.042, 0.016, 0.100); force (0.398, 0.321, 0.247); work (-0.023)
H20: at (0.201, -3.021, -0.146); moved by (-0.071, -0.201, 0.061); force (2.015, 0.827, -0.386); work (0.166)
H21: at (-2.055, -4.257, -0.217); moved by (-0.075, 0.126, -0.116); force (-0.297, -4.662, -1.517); work (0.195)
H22: at (-4.028, -2.623, 0.668); moved by (-0.086, 0.051, -0.059); force (1.982, 0.091, 0.277); work (0.091)

Sum of the work: 6.349 eV. Energy above the relaxed shape: 6.652 eV